Bonds broken and formed (calculated, gas phase, 298.15 K, bond dissociation enthalpies in kJ/mol, machine-learned potential, ±2 kJ/mol):

COC(C)c1c[nH]cn1 + S → CS + CC(O)c1c[nH]cn1; broken C-O in COC(C)c1c[nH]cn1 351.6, S-H in S 380.5; formed C-S in CS 311.1, O-H in CC(O)c1c[nH]cn1 447.5; ΔH 732.1 - 758.6 = -26.5 kJ/mol

CCN1CCN(C)CC1 + F → CCN1CCN(F)CC1 + C; broken N-C in CCN1CCN(C)CC1 338.1, F-H in F 570.3; formed N-F in CCN1CCN(F)CC1 301.8, C-H in C 438.0; ΔH 908.4 - 739.8 = 168.6 kJ/mol